Reaction enthalpies from bond strengths, computed (gas phase, 298.15 K, bond dissociation enthalpies in kJ/mol, machine-learned potential, ±2 kJ/mol)

CP(C)CC(=O)CC(O)C=O + O (water) → O=CC(O)CO + CP(C)CC=O: ΔH 79 kJ/mol
  broken: C-C in CP(C)CC(=O)CC(O)C=O 356, O-H in O (water) 496
  formed: C-O in O=CC(O)CO 403, C-H in CP(C)CC=O 370

CC(C)N1CCN(F)CC1 + C (methane) → CC(C)(C)N1CCN(F)CC1 + [H][H] (hydrogen): ΔH 49 kJ/mol
  broken: C-H in CC(C)N1CCN(F)CC1 386, C-H in C (methane) 438
  formed: C-C in CC(C)(C)N1CCN(F)CC1 340, H-H in [H][H] (hydrogen) 435